Vibrations, calculated (gas phase, harmonic)

OCCC#Cc1c(F)ccnc1Br, C9H7BrFNO

Vibrational wavenumbers, cm⁻¹: 17, 50, 62, 101, 119, 188, 201, 232, 286, 304, 349, 396, 404, 418, 431, 540, 551, 578, 595, 604, 750, 764, 845, 867, 898, 908, 979, 1011, 1071, 1087, 1102, 1211, 1217, 1242, 1246, 1278, 1315, 1356, 1395, 1414, 1429, 1470, 1504, 1517, 1598, 1636, 2303, 3025, 3050, 3098, 3113, 3197, 3231, 3779
Zero-point energy: 3.864 eV
Entropy at 298.15 K (vibrations below 60 cm^-1 counted as 60): 472.7 J/(mol K)
Rotational constants (GHz): 0.775, 0.448, 0.287

Cc1cccc2c1C[C@@H](C(=O)c1ccc3ccccc3c1)CC2, C22H20O

Vibrational wavenumbers, cm⁻¹: 22, 29, 34, 78, 88, 121, 145, 174, 181, 186, 198, 230, 252, 274, 294, 323, 358, 396, 405, 437, 450, 480, 494, 500, 514, 520, 522, 536, 589, 609, 627, 640, 671, 721, 721, 761, 778, 782, 784, 800, 830, 843, 861, 876, 887, 906, 914, 920, 928, 963, 975, 982, 987, 998, 1003, 1016, 1032, 1039, 1058, 1060, 1095, 1100, 1136, 1147, 1161, 1162, 1170, 1183, 1206, 1212, 1219, 1232, 1259, 1275, 1280, 1288, 1298, 1316, 1321, 1351, 1372, 1378, 1383, 1394, 1416, 1420, 1425, 1471, 1472, 1484, 1489, 1496, 1502, 1503, 1505, 1516, 1546, 1622, 1636, 1642, 1647, 1676, 1731, 3010, 3029, 3033, 3037, 3041, 3072, 3078, 3090, 3094, 3126, 3165, 3173, 3174, 3178, 3179, 3185, 3194, 3198, 3207, 3214
Zero-point energy: 9.758 eV
Entropy at 298.15 K (vibrations below 60 cm^-1 counted as 60): 578.1 J/(mol K)
Rotational constants (GHz): 0.662, 0.114, 0.102

C#C[C@@H](Br)CCOC(C)=O, C7H9BrO2

Vibrational wavenumbers, cm⁻¹: 27, 38, 61, 74, 127, 136, 196, 226, 236, 324, 396, 413, 470, 533, 604, 610, 649, 656, 666, 830, 898, 961, 1004, 1023, 1070, 1076, 1095, 1124, 1196, 1266, 1271, 1281, 1328, 1395, 1408, 1428, 1471, 1481, 1489, 1517, 1806, 2177, 3051, 3066, 3077, 3107, 3129, 3132, 3140, 3183, 3462
Zero-point energy: 3.991 eV
Entropy at 298.15 K (vibrations below 60 cm^-1 counted as 60): 460.3 J/(mol K)
Rotational constants (GHz): 1.499, 0.467, 0.406

CC(=O)NCC(C)(C)C, C7H15NO

Vibrational wavenumbers, cm⁻¹: 51, 58, 71, 88, 216, 246, 260, 272, 281, 312, 348, 380, 406, 439, 442, 537, 632, 644, 760, 856, 928, 953, 954, 961, 974, 1011, 1053, 1059, 1085, 1130, 1243, 1254, 1282, 1298, 1345, 1392, 1401, 1405, 1408, 1433, 1476, 1480, 1485, 1490, 1494, 1496, 1511, 1514, 1525, 1560, 1749, 3021, 3025, 3032, 3037, 3055, 3095, 3100, 3102, 3106, 3109, 3112, 3117, 3138, 3148, 3666
Zero-point energy: 5.859 eV
Entropy at 298.15 K (vibrations below 60 cm^-1 counted as 60): 436.3 J/(mol K)
Rotational constants (GHz): 3.050, 0.908, 0.850

CCCC(=O)C(C)=O, C6H10O2

Vibrational wavenumbers, cm⁻¹: 43, 63, 97, 121, 128, 249, 268, 313, 350, 372, 534, 590, 596, 744, 803, 866, 899, 957, 1013, 1066, 1073, 1115, 1148, 1250, 1262, 1328, 1344, 1400, 1420, 1423, 1450, 1467, 1472, 1498, 1510, 1516, 1762, 1770, 3035, 3036, 3055, 3057, 3065, 3090, 3114, 3120, 3128, 3174
Zero-point energy: 4.101 eV
Entropy at 298.15 K (vibrations below 60 cm^-1 counted as 60): 406.6 J/(mol K)
Rotational constants (GHz): 4.589, 1.046, 0.870